Conformers (computed, isolated molecules, atoms numbered as in the SMILES, hydrogens last, machine-learned potential, ±0.1 kcal/mol)

CO/C=N\CCN:

conformer,shape,ΔE (kcal/mol)
1,C1-O2-C3-N4 -179°; C3-N4-C5-C6 -179°; N4-C5-C6-N7 -62°; C5-C6-N7-H16 59°,0.00
2,C1-O2-C3-N4 -179°; C3-N4-C5-C6 -178°; N4-C5-C6-N7 -59°; C5-C6-N7-H16 -62°,0.15
3,C1-O2-C3-N4 -180°; C3-N4-C5-C6 180°; N4-C5-C6-N7 180°; C5-C6-N7-H16 -59°,1.41

17
CO/C=N\CCN conformer 1, 0.00 kcal/mol
C -1.749 -1.343 2.388
O -0.796 -0.659 1.581
C -1.201 -0.436 0.308
N -0.498 0.141 -0.562
C 0.832 0.589 -0.159
C 1.503 1.268 -1.333
N 1.665 0.302 -2.415
H -1.301 -1.447 3.370
H -1.964 -2.330 1.981
H -2.671 -0.769 2.470
H -2.201 -0.792 0.069
H 1.430 -0.268 0.159
H 0.758 1.275 0.688
H 2.489 1.619 -1.026
H 0.907 2.143 -1.614
H 0.749 -0.045 -2.669
H 2.048 0.751 -3.236

17
CO/C=N\CCN conformer 2, 0.15 kcal/mol
C 1.627 2.379 1.412
O 1.158 1.157 0.850
C 0.117 1.297 -0.005
N -0.450 0.334 -0.586
C 0.057 -1.007 -0.314
C -0.728 -2.016 -1.137
N -2.162 -2.025 -0.882
H 0.854 2.847 2.021
H 1.946 3.068 0.631
H 2.475 2.125 2.037
H -0.213 2.319 -0.173
H -0.047 -1.233 0.752
H 1.124 -1.066 -0.550
H -0.335 -3.017 -0.953
H -0.576 -1.800 -2.195
H -2.338 -2.283 0.081
H -2.511 -1.080 -0.990

17
CO/C=N\CCN conformer 3, 1.41 kcal/mol
C -1.141 2.331 -1.964
O -0.757 1.332 -1.025
C 0.446 0.761 -1.278
N 0.958 -0.145 -0.570
C 0.197 -0.598 0.588
C 0.962 -1.696 1.310
N 0.297 -2.231 2.492
H -1.237 1.908 -2.963
H -0.419 3.147 -1.979
H -2.104 2.707 -1.637
H 0.964 1.141 -2.155
H -0.784 -0.969 0.276
H 0.012 0.238 1.270
H 1.939 -1.314 1.604
H 1.146 -2.515 0.614
H 0.136 -1.496 3.168
H -0.612 -2.602 2.248

CO/C=N/CNC(C)=O:

conformer,shape,ΔE (kcal/mol)
1,C1-O2-C3-N4 0°; C3-N4-C5-N6 -105°; N4-C5-N6-C7 80°; C5-N6-C7-C8 -172°,0.00
2,C1-O2-C3-N4 0°; C3-N4-C5-N6 -128°; N4-C5-N6-C7 -179°; C5-N6-C7-C8 174°,1.80
3,C1-O2-C3-N4 0°; C3-N4-C5-N6 -120°; N4-C5-N6-C7 -72°; C5-N6-C7-C8 -17°,2.76
4,C1-O2-C3-N4 0°; C3-N4-C5-N6 -180°; N4-C5-N6-C7 -180°; C5-N6-C7-C8 -180°,2.81

19
CO/C=N/CNC(C)=O conformer 1, 0.00 kcal/mol
C 1.944 2.629 0.620
O 0.847 2.668 -0.292
C 0.505 1.491 -0.819
N 1.102 0.406 -0.549
C 0.555 -0.767 -1.212
N -0.203 -1.583 -0.294
C -1.481 -1.234 0.027
C -2.126 -2.034 1.131
O -2.075 -0.347 -0.560
H 2.077 3.650 0.959
H 1.719 1.970 1.455
H 2.839 2.268 0.120
H -0.346 1.590 -1.489
H 1.379 -1.365 -1.593
H -0.110 -0.506 -2.037
H 0.298 -2.185 0.333
H -1.475 -2.805 1.538
H -3.028 -2.495 0.738
H -2.420 -1.351 1.924

19
CO/C=N/CNC(C)=O conformer 2, 1.80 kcal/mol
C -0.726 -1.973 -2.962
O 0.649 -1.605 -2.835
C 0.904 -0.673 -1.917
N 0.015 -0.133 -1.197
C 0.483 0.874 -0.271
N -0.021 0.523 1.041
C 0.247 1.304 2.116
C -0.444 0.919 3.400
O 0.999 2.262 2.038
H -0.752 -2.733 -3.735
H -1.100 -2.366 -2.020
H -1.324 -1.110 -3.245
H 1.968 -0.444 -1.879
H 0.091 1.848 -0.567
H 1.573 0.952 -0.225
H -0.727 -0.189 1.083
H -0.882 -0.076 3.364
H -1.230 1.645 3.602
H 0.276 0.973 4.211

19
CO/C=N/CNC(C)=O conformer 3, 2.76 kcal/mol
C 2.783 -0.607 -1.221
O 2.962 -0.313 0.167
C 1.863 0.087 0.806
N 0.732 0.216 0.256
C -0.348 0.658 1.126
N -1.424 -0.294 1.187
C -2.304 -0.540 0.163
C -2.371 0.495 -0.931
O -3.005 -1.533 0.171
H 3.761 -0.904 -1.581
H 2.062 -1.411 -1.347
H 2.427 0.274 -1.750
H 2.078 0.285 1.857
H -0.733 1.597 0.737
H -0.004 0.836 2.149
H -1.311 -1.082 1.804
H -2.660 1.464 -0.527
H -3.110 0.171 -1.655
H -1.399 0.602 -1.411

19
CO/C=N/CNC(C)=O conformer 4, 2.81 kcal/mol
C -3.448 -0.339 0.987
O -2.862 -1.641 0.940
C -1.575 -1.672 0.585
N -0.903 -0.640 0.305
C 0.484 -0.858 -0.059
N 1.053 0.441 -0.333
C 2.347 0.568 -0.704
C 2.832 1.973 -0.960
O 3.075 -0.406 -0.821
H -4.479 -0.496 1.280
H -3.391 0.136 0.010
H -2.929 0.282 1.713
H -1.205 -2.696 0.575
H 1.046 -1.335 0.747
H 0.577 -1.487 -0.947
H 0.447 1.234 -0.236
H 3.657 2.182 -0.282
H 3.215 2.028 -1.976
H 2.057 2.724 -0.825

CO/C=N\CNC(C)=O:

conformer,shape,ΔE (kcal/mol)
1,C1-O2-C3-N4 -180°; C3-N4-C5-N6 -180°; N4-C5-N6-C7 -180°; C5-N6-C7-C8 180°,0.00
2,C1-O2-C3-N4 -180°; C3-N4-C5-N6 179°; N4-C5-N6-C7 -173°; C5-N6-C7-C8 177°,0.04
3,C1-O2-C3-N4 -179°; C3-N4-C5-N6 -67°; N4-C5-N6-C7 -74°; C5-N6-C7-C8 -18°,1.78

19
CO/C=N\CNC(C)=O conformer 1, 0.00 kcal/mol
C -2.147 3.338 -0.184
O -1.385 2.152 0.027
C -0.973 1.542 -1.104
N -0.291 0.482 -1.119
C 0.055 -0.092 0.164
N 0.830 -1.281 -0.111
C 1.308 -2.054 0.888
C 2.098 -3.269 0.468
O 1.113 -1.779 2.062
H -2.410 3.712 0.799
H -1.557 4.086 -0.712
H -3.054 3.118 -0.745
H -1.267 2.023 -2.033
H -0.836 -0.350 0.740
H 0.639 0.603 0.770
H 0.981 -1.510 -1.076
H 2.153 -3.391 -0.612
H 1.638 -4.149 0.909
H 3.105 -3.182 0.871

19
CO/C=N\CNC(C)=O conformer 2, 0.04 kcal/mol
C -2.065 2.508 2.269
O -1.246 1.713 1.415
C -1.734 0.484 1.146
N -1.143 -0.355 0.414
C 0.125 0.057 -0.149
N 0.625 -1.059 -0.919
C 1.861 -1.033 -1.464
C 2.295 -2.287 -2.183
O 2.586 -0.055 -1.363
H -1.571 3.468 2.357
H -3.055 2.646 1.835
H -2.153 2.051 3.254
H -2.691 0.244 1.602
H 0.846 0.323 0.627
H 0.006 0.934 -0.789
H 0.038 -1.870 -0.980
H 2.769 -2.005 -3.119
H 3.037 -2.797 -1.572
H 1.470 -2.969 -2.381

19
CO/C=N\CNC(C)=O conformer 3, 1.78 kcal/mol
C 2.437 -1.197 -1.822
O 1.649 -0.738 -0.724
C 1.376 0.588 -0.740
N 0.708 1.181 0.150
C 0.207 0.346 1.246
N -0.797 -0.603 0.842
C -2.091 -0.277 0.530
C -2.584 1.067 1.007
O -2.803 -1.056 -0.076
H 3.385 -0.664 -1.865
H 2.620 -2.251 -1.647
H 1.897 -1.072 -2.759
H 1.777 1.133 -1.590
H 1.029 -0.207 1.702
H -0.212 1.009 1.996
H -0.473 -1.436 0.377
H -1.977 1.871 0.594
H -2.535 1.129 2.094
H -3.614 1.178 0.687

CO/C=N/COC(C)=O:

conformer,shape,ΔE (kcal/mol)
1,C1-O2-C3-N4 0°; C3-N4-C5-O6 -112°; N4-C5-O6-C7 80°; C5-O6-C7-C8 -176°,0.00
2,C1-O2-C3-N4 0°; C3-N4-C5-O6 0°; N4-C5-O6-C7 179°; C5-O6-C7-C8 179°,0.81
3,C1-O2-C3-N4 0°; C3-N4-C5-O6 178°; N4-C5-O6-C7 180°; C5-O6-C7-C8 -180°,3.28
4,C1-O2-C3-N4 175°; C3-N4-C5-O6 112°; N4-C5-O6-C7 -79°; C5-O6-C7-C8 175°,5.11
5,C1-O2-C3-N4 -176°; C3-N4-C5-O6 -113°; N4-C5-O6-C7 80°; C5-O6-C7-C8 -178°,5.19

18
CO/C=N/COC(C)=O conformer 1, 0.00 kcal/mol
C 1.845 2.587 0.455
O 0.614 2.384 1.152
C -0.259 1.587 0.541
N -0.037 1.042 -0.582
C -1.103 0.209 -1.072
O -0.687 -1.161 -1.082
C -0.751 -1.787 0.111
C -0.204 -3.178 0.014
O -1.192 -1.277 1.109
H 2.435 3.235 1.093
H 2.348 1.637 0.293
H 1.659 3.055 -0.508
H -1.164 1.465 1.131
H -1.294 0.440 -2.115
H -2.021 0.293 -0.486
H -0.678 -3.708 -0.809
H 0.862 -3.127 -0.196
H -0.373 -3.698 0.950

18
CO/C=N/COC(C)=O conformer 2, 0.81 kcal/mol
C 0.260 3.324 1.563
O -0.811 2.422 1.286
C -0.455 1.280 0.688
N 0.741 1.005 0.393
C 1.058 -0.227 -0.246
O -0.117 -1.030 -0.485
C 0.118 -2.201 -1.107
C -1.149 -2.982 -1.285
O 1.215 -2.557 -1.450
H -0.201 4.187 2.030
H 0.766 3.606 0.643
H 0.983 2.863 2.233
H -1.319 0.652 0.502
H 1.744 -0.798 0.376
H 1.542 -0.031 -1.201
H -1.470 -3.360 -0.315
H -1.938 -2.342 -1.671
H -0.969 -3.814 -1.955

18
CO/C=N/COC(C)=O conformer 3, 3.28 kcal/mol
C 2.818 1.286 1.689
O 2.313 0.147 2.390
C 1.242 -0.426 1.837
N 0.708 -0.012 0.770
C -0.436 -0.740 0.304
O -0.877 -0.063 -0.877
C -1.949 -0.619 -1.465
C -2.342 0.139 -2.697
O -2.503 -1.602 -1.039
H 3.677 1.620 2.259
H 2.059 2.063 1.638
H 3.105 1.010 0.678
H 0.916 -1.278 2.432
H -1.254 -0.742 1.025
H -0.194 -1.770 0.040
H -3.223 -0.316 -3.134
H -2.540 1.178 -2.441
H -1.520 0.126 -3.409

18
CO/C=N/COC(C)=O conformer 4, 5.11 kcal/mol
C 0.036 -3.407 0.276
O 0.241 -2.315 1.168
C 0.709 -1.207 0.584
N 0.842 -0.142 1.251
C 1.365 0.968 0.501
O 0.353 1.970 0.348
C -0.554 1.726 -0.617
C -1.625 2.773 -0.621
O -0.496 0.783 -1.367
H -0.249 -4.252 0.891
H 0.952 -3.644 -0.265
H -0.761 -3.182 -0.431
H 0.954 -1.302 -0.477
H 1.735 0.689 -0.489
H 2.145 1.458 1.074
H -2.288 2.607 -1.462
H -2.183 2.713 0.311
H -1.178 3.762 -0.676

CO/C=N\COC(C)=O:

conformer,shape,ΔE (kcal/mol)
1,C1-O2-C3-N4 -179°; C3-N4-C5-O6 176°; N4-C5-O6-C7 -80°; C5-O6-C7-C8 176°,0.00
2,C1-O2-C3-N4 -179°; C3-N4-C5-O6 178°; N4-C5-O6-C7 80°; C5-O6-C7-C8 -174°,0.04
3,C1-O2-C3-N4 -180°; C3-N4-C5-O6 180°; N4-C5-O6-C7 180°; C5-O6-C7-C8 180°,0.61
4,C1-O2-C3-N4 -177°; C3-N4-C5-O6 -74°; N4-C5-O6-C7 178°; C5-O6-C7-C8 180°,2.37

18
CO/C=N\COC(C)=O conformer 1, 0.00 kcal/mol
C -3.550 0.677 0.934
O -2.211 0.196 0.846
C -1.304 1.123 0.462
N -0.078 0.879 0.311
C 0.350 -0.472 0.561
O 1.739 -0.584 0.265
C 2.032 -0.714 -1.047
C 3.515 -0.717 -1.260
O 1.200 -0.816 -1.910
H -3.636 1.437 1.710
H -4.166 -0.176 1.193
H -3.877 1.085 -0.021
H -1.696 2.121 0.284
H 0.266 -0.720 1.617
H -0.208 -1.187 -0.039
H 3.729 -0.914 -2.304
H 3.978 -1.470 -0.627
H 3.919 0.252 -0.973

18
CO/C=N\COC(C)=O conformer 2, 0.04 kcal/mol
C 0.506 2.496 -2.769
O 0.574 1.409 -1.849
C 0.016 1.658 -0.642
N -0.006 0.824 0.301
C 0.601 -0.456 0.051
O 0.521 -1.249 1.231
C -0.671 -1.849 1.438
C -0.695 -2.538 2.769
O -1.581 -1.817 0.654
H 0.961 2.147 -3.689
H -0.529 2.777 -2.959
H 1.059 3.355 -2.391
H -0.427 2.643 -0.522
H 0.108 -0.974 -0.769
H 1.665 -0.357 -0.153
H -1.521 -3.239 2.798
H 0.250 -3.043 2.955
H -0.831 -1.787 3.545

18
CO/C=N\COC(C)=O conformer 3, 0.61 kcal/mol
C -2.365 -1.556 2.558
O -1.467 -1.073 1.561
C -1.218 0.254 1.621
N -0.451 0.857 0.823
C 0.172 0.058 -0.189
O 0.971 0.959 -0.962
C 1.640 0.382 -1.971
C 2.448 1.394 -2.727
O 1.585 -0.797 -2.219
H -1.956 -1.393 3.555
H -2.475 -2.619 2.381
H -3.335 -1.069 2.472
H -1.726 0.794 2.415
H 0.814 -0.715 0.234
H -0.557 -0.422 -0.842
H 1.792 2.170 -3.115
H 3.159 1.870 -2.055
H 2.971 0.904 -3.540

18
CO/C=N\COC(C)=O conformer 4, 2.37 kcal/mol
C -2.265 1.682 -1.210
O -1.046 0.979 -0.984
C 0.058 1.751 -1.001
N 1.238 1.320 -0.874
C 1.387 -0.106 -0.713
O 0.963 -0.435 0.620
C 1.014 -1.745 0.911
C 0.562 -2.001 2.318
O 1.378 -2.586 0.128
H -3.059 0.948 -1.139
H -2.274 2.133 -2.202
H -2.411 2.451 -0.452
H -0.120 2.815 -1.136
H 2.433 -0.376 -0.821
H 0.788 -0.674 -1.425
H 0.604 -3.064 2.522
H 1.203 -1.459 3.010
H -0.453 -1.632 2.449

CO/C=N\C[S@](C)=O:

conformer,shape,ΔE (kcal/mol)
1,C1-O2-C3-N4 -151°; C3-N4-C5-S6 83°; N4-C5-S6-C7 62°,0.00
2,C1-O2-C3-N4 179°; C3-N4-C5-S6 -88°; N4-C5-S6-C7 -66°,1.26
3,C1-O2-C3-N4 179°; C3-N4-C5-S6 -177°; N4-C5-S6-C7 -64°,1.54
4,C1-O2-C3-N4 150°; C3-N4-C5-S6 -90°; N4-C5-S6-C7 173°,2.00

17
CO/C=N\C[S@](C)=O conformer 1, 0.00 kcal/mol
C 0.426 -2.227 -1.638
O 0.328 -1.821 -0.275
C -0.807 -1.170 0.030
N -0.912 -0.290 0.936
C 0.324 0.185 1.494
S 0.998 1.499 0.403
C -0.373 2.642 0.591
O 0.919 0.991 -0.991
H 0.662 -1.361 -2.252
H 1.227 -2.956 -1.689
H -0.506 -2.685 -1.971
H -1.690 -1.487 -0.519
H 0.164 0.646 2.468
H 1.115 -0.561 1.558
H -0.420 2.981 1.625
H -1.289 2.136 0.300
H -0.165 3.480 -0.069

17
CO/C=N\C[S@](C)=O conformer 2, 1.26 kcal/mol
C -2.862 1.298 -0.112
O -1.781 0.368 -0.154
C -0.758 0.729 -0.951
N 0.298 0.051 -1.112
C 0.413 -1.173 -0.352
S 1.160 -0.822 1.275
C 2.759 -0.321 0.635
O 1.353 -2.136 1.932
H -3.289 1.438 -1.105
H -2.528 2.254 0.288
H -3.607 0.868 0.547
H -0.888 1.666 -1.486
H -0.537 -1.654 -0.119
H 1.077 -1.874 -0.853
H 2.623 0.523 -0.038
H 3.372 -0.042 1.488
H 3.198 -1.172 0.117

17
CO/C=N\C[S@](C)=O conformer 3, 1.54 kcal/mol
C 2.423 -0.954 2.046
O 1.612 -0.589 0.930
C 0.650 0.313 1.205
N -0.155 0.763 0.344
C -0.011 0.263 -1.004
S -1.193 1.108 -2.090
C -2.664 0.475 -1.281
O -1.087 0.416 -3.398
H 3.137 -1.683 1.679
H 1.816 -1.403 2.832
H 2.954 -0.087 2.436
H 0.594 0.646 2.238
H -0.211 -0.808 -1.092
H 0.974 0.466 -1.428
H -2.682 0.831 -0.254
H -3.518 0.856 -1.836
H -2.640 -0.612 -1.327

17
CO/C=N\C[S@](C)=O conformer 4, 2.00 kcal/mol
C -1.677 -1.263 -1.766
O -0.407 -1.245 -1.119
C 0.508 -0.457 -1.710
N 1.447 0.140 -1.107
C 1.398 0.116 0.332
S 0.436 1.592 0.825
C 0.384 1.164 2.569
O -0.937 1.408 0.297
H -1.558 -1.354 -2.847
H -2.217 -0.351 -1.522
H -2.209 -2.128 -1.386
H 0.434 -0.387 -2.793
H 2.397 0.243 0.747
H 0.903 -0.756 0.763
H -0.173 1.949 3.073
H 1.399 1.119 2.962
H -0.127 0.210 2.681